Computed vibrations (isolated molecules, harmonic):

**Cc1cccc(O[C@@H]2CCSCS2)n1, C10H13NOS2**

Harmonic vibrations (cm^-1): 39, 41, 65, 96, 131, 170, 198, 209, 234, 287, 315, 352, 384, 408, 448, 476, 549, 568, 615, 634, 676, 698, 704, 745, 758, 782, 801, 808, 887, 924, 927, 950, 979, 1001, 1008, 1050, 1054, 1064, 1103, 1109, 1150, 1168, 1208, 1214, 1241, 1262, 1284, 1322, 1326, 1336, 1359, 1391, 1415, 1435, 1464, 1467, 1472, 1485, 1492, 1505, 1629, 1650, 3039, 3048, 3056, 3061, 3103, 3109, 3118, 3119, 3132, 3140, 3191, 3209, 3221
Zero-point energy: 135.9 kcal/mol
Entropy at 298.15 K (vibrations below 60 cm^-1 counted as 60): 484.4 J/(mol K)
Rotational constants (GHz): 1.270, 0.300, 0.280

**Cc1cccc(OCc2ccnc3nccnc23)c1, C15H13N3O**

Harmonic vibrations (cm^-1): 16, 32, 38, 40, 106, 157, 184, 196, 203, 216, 259, 313, 374, 432, 448, 461, 478, 495, 524, 528, 549, 568, 572, 577, 637, 662, 702, 732, 753, 792, 846, 852, 858, 863, 894, 898, 898, 930, 987, 991, 1000, 1012, 1017, 1022, 1048, 1061, 1063, 1097, 1104, 1116, 1178, 1201, 1203, 1240, 1278, 1293, 1298, 1320, 1326, 1354, 1368, 1382, 1417, 1420, 1429, 1467, 1496, 1497, 1502, 1508, 1530, 1531, 1606, 1610, 1643, 1649, 1654, 3039, 3064, 3105, 3110, 3129, 3167, 3168, 3181, 3184, 3193, 3196, 3209, 3210
Zero-point energy: 158.6 kcal/mol
Entropy at 298.15 K (vibrations below 60 cm^-1 counted as 60): 518.4 J/(mol K)
Rotational constants (GHz): 0.773, 0.215, 0.209